# Reaction enthalpies from bond strengths, computed (gas phase, 298.15 K, bond dissociation enthalpies in kJ/mol, machine-learned potential, ±1.8 kJ/mol)

BrC1=NCCO1 + Cl (hydrogen chloride) -> ClC1CN=C(Br)O1 + [H][H] (hydrogen): ΔH 55.7 kJ/mol
  broken: C-H in BrC1=NCCO1 402.2, Cl-H in Cl (hydrogen chloride) 431.1
  formed: C-Cl in ClC1CN=C(Br)O1 342.2, H-H in [H][H] (hydrogen) 435.4